Bonds broken and formed (computed, gas phase, 298.15 K, bond dissociation enthalpies in kJ/mol, from a machine-learned potential, ±2 kJ/mol)

COC(=O)c1cccc(N)c1SC + S (hydrogen sulfide) → CS (methanethiol) + CSc1c(N)cccc1C(=O)O
Broken: C-O in COC(=O)c1cccc(N)c1SC 329.0, S-H in S (hydrogen sulfide) 380.5
Formed: C-S in CS (methanethiol) 311.1, O-H in CSc1c(N)cccc1C(=O)O 419.6
ΔH = 709.5 - 730.7 = -21.2 kJ/mol

BrC1CCCC(C2CC2)O1 + OO (hydrogen peroxide) → OC1CC1 (hydroxycyclopropane) + OC1CCCC(Br)O1
Broken: C-C in BrC1CCCC(C2CC2)O1 415.3, O-O in OO (hydrogen peroxide) 209.5
Formed: C-O in OC1CC1 (hydroxycyclopropane) 429.6, C-O in OC1CCCC(Br)O1 419.1
ΔH = 624.8 - 848.7 = -223.9 kJ/mol